Reaction enthalpies from bond strengths (computed, isolated molecules, 298.15 K, bond dissociation enthalpies in kJ/mol, from a machine-learned potential, ±2 kJ/mol)

CCc1ccc(C#N)nn1 + CCl → C + N#Cc1ccc(CCCl)nn1
Broken: H-C in CCc1ccc(C#N)nn1 427, C-Cl in CCl 350
Formed: H-C in C 438, C-Cl in N#Cc1ccc(CCCl)nn1 358
ΔH = 777 - 796 = -19 kJ/mol

CCc1ccc(C(=O)O)nn1 + Cl → CC(Cl)c1ccc(C(=O)O)nn1 + [H][H]
Broken: C-H in CCc1ccc(C(=O)O)nn1 367, Cl-H in Cl 431
Formed: C-Cl in CC(Cl)c1ccc(C(=O)O)nn1 299, H-H in [H][H] 435
ΔH = 798 - 734 = 64 kJ/mol

CCc1ccc(C(C)(C)C)nn1 + CCl → Cc1ccc(C(C)(C)C)nn1 + CCCl
Broken: C-C in CCc1ccc(C(C)(C)C)nn1 422, C-Cl in CCl 350
Formed: C-C in Cc1ccc(C(C)(C)C)nn1 426, C-Cl in CCCl 354
ΔH = 772 - 780 = -8 kJ/mol